## Acidities (computed, gas phase, 298.15 K, ±0.02 eV)

### COCC(C)S

ion formed   atom  deprotonation enthalpy (eV)
COCC(C)[S-]  S     15.212

### COOC(C)CC(=O)OC

ion formed           atom  deprotonation enthalpy (eV)
COOC(C)[CH-]C(=O)OC  C     15.687

### COOC(C)CNC(C)=O

ion formed            atom  deprotonation enthalpy (eV)
COOC(C)C[N-]C(C)=O    N     15.491
[CH2-]C(=O)NCC(C)OOC  C     16.135

### COOC(C)CS(C)(=O)=O

ion formed               atom  deprotonation enthalpy (eV)
COOC(C)[CH-]S(C)(=O)=O   C     15.484
[CH2-]S(=O)(=O)CC(C)OOC  C     15.827

### COP(=O)(OC)C(C)CC(N)=O

ion formed                  atom  deprotonation enthalpy (eV)
COP(=O)(OC)C(C)CC([NH-])=O  N     15.370
COP(=O)(OC)C(C)[CH-]C(N)=O  C     15.797

### COP(=O)(OC)C(C)CO

ion formed            atom  deprotonation enthalpy (eV)
COP(=O)(OC)C(C)C[O-]  O     15.898

### COP(=O)(OC)OC(C)C[N+](=O)[O-]

ion formed                         atom  deprotonation enthalpy (eV)
COP(=O)(OC)OC(C)[CH-][N+](=O)[O-]  C     14.891